Distorted molecules: calculated positions (Å) and forces (eV/Å, ±0.009); atoms in the order of the SMILES, hydrogens last

CSC[C@H](CC=O)C(C)=O

Energy above the relaxed shape: 0.31 eV

atom x y z Fx Fy Fz
C1 1.05 -2.76 0.55 2.04 -0.14 1.60
S2 2.08 -1.27 0.76 -0.02 -0.29 0.20
C3 1.43 -0.26 -0.59 -0.20 -0.11 -0.26
C4 -0.02 0.27 -0.38 1.18 -0.51 -0.43
C5 -0.45 1.04 -1.63 0.85 -0.27 0.84
C6 -1.83 1.50 -1.53 -1.95 0.67 -0.35
O7 -2.61 1.30 -0.62 0.81 -0.11 -0.23
C8 0.00 1.16 0.84 -1.21 -0.11 0.81
C9 -0.71 0.69 2.12 0.12 -1.45 -3.01
O10 0.51 2.24 0.76 0.59 0.86 0.04
H11 1.43 -3.50 1.30 -0.29 0.62 -0.65
H12 1.20 -3.16 -0.42 -0.06 -0.40 -1.03
H13 0.06 -2.54 0.77 -1.61 0.18 0.11
H14 2.12 0.60 -0.65 -0.32 -0.43 -0.19
H15 1.53 -0.90 -1.51 -0.23 0.77 0.45
H16 -0.69 -0.55 -0.20 -0.25 -0.37 -0.08
H17 -0.34 0.41 -2.52 0.02 0.24 -0.01
H18 0.19 1.93 -1.73 -0.14 -0.35 -0.17
H19 -2.21 2.09 -2.40 0.23 -0.13 0.15
H20 -0.23 -0.26 2.35 0.01 -0.09 0.53
H21 -1.75 0.47 1.85 0.19 0.11 0.14
H22 -0.65 1.41 2.86 0.24 1.28 1.56

CC(C)c1ccc(CC(=O)O)[nH]1

Energy above the relaxed shape: 0.53 eV

atom x y z Fx Fy Fz
C1 -0.32 -2.34 -2.34 -2.76 1.15 -1.48
C2 -0.28 -1.90 -0.88 -0.23 0.08 -0.05
C3 0.96 -2.47 -0.19 0.02 -0.05 -0.07
C4 -0.32 -0.41 -0.77 0.01 0.06 -0.02
C5 -0.25 0.58 -1.72 0.01 0.01 0.02
C6 -0.28 1.83 -1.04 0.00 -0.04 0.00
C7 -0.37 1.57 0.30 -0.01 0.03 0.00
C8 -0.50 2.51 1.45 0.02 -0.01 0.01
C9 0.26 2.07 2.68 -0.02 0.04 -0.03
O10 0.36 0.93 3.07 0.01 -0.04 0.02
O11 0.77 3.11 3.36 0.01 -0.01 0.02
N12 -0.41 0.21 0.45 0.00 -0.06 0.02
H13 -0.32 -3.43 -2.40 -0.17 0.05 -0.09
H14 0.55 -1.98 -2.87 -0.14 0.09 -0.11
H15 -1.39 -1.89 -2.94 3.25 -1.38 1.80
H16 -1.16 -2.31 -0.37 0.03 0.01 -0.01
H17 1.01 -2.19 0.86 -0.02 0.01 -0.02
H18 0.97 -3.56 -0.24 0.00 0.01 0.01
H19 1.87 -2.10 -0.67 0.02 0.00 0.00
H20 -0.19 0.43 -2.78 0.00 -0.01 -0.01
H21 -0.25 2.81 -1.49 0.00 0.01 0.00
H22 -0.17 3.50 1.16 0.00 0.00 0.00
H23 -1.54 2.60 1.77 -0.01 0.00 0.00
H24 1.19 2.75 4.15 0.00 0.01 -0.01
H25 -0.35 -0.24 1.35 0.00 0.02 0.00

FC(F)(F)c1ccc(CSCC2CCC2)cc1

Energy above the relaxed shape: 7.41 eV

atom x y z Fx Fy Fz
F1 -3.21 3.23 -3.45 -7.36 6.34 -0.37
C2 -2.33 2.46 -3.50 2.93 -10.30 3.35
F3 -2.87 1.14 -4.13 -0.26 1.68 1.99
F4 -1.47 2.61 -4.33 5.58 3.11 -6.46
C5 -1.65 2.21 -2.21 -0.18 -0.64 2.29
C6 -0.36 1.73 -2.06 1.95 -0.62 0.25
C7 0.25 1.38 -0.82 -5.54 3.21 1.19
C8 -0.48 1.71 0.47 -2.29 -1.65 -8.39
C9 0.10 1.35 1.64 1.51 2.80 7.32
S10 -0.64 -0.17 2.49 1.26 2.81 0.63
C11 -0.13 -1.26 1.27 -5.58 -1.59 -1.84
C12 1.16 -1.87 1.13 0.24 13.51 2.58
C13 1.93 -2.29 2.34 0.88 0.36 -0.54
C14 2.69 -3.14 1.29 0.43 -2.92 0.62
C15 1.41 -2.85 0.29 4.63 -9.77 -5.11
C16 -1.88 1.95 0.23 2.10 2.45 -0.87
C17 -2.33 2.43 -1.03 -2.67 -1.47 0.57
H18 0.27 1.67 -2.94 -0.03 -0.36 -0.09
H19 1.23 1.15 -0.75 3.05 -0.92 -0.03
H20 -0.01 2.40 2.41 -0.18 -3.12 -1.53
H21 1.20 1.39 1.62 -0.14 -0.84 -0.21
H22 -0.71 -0.91 0.33 1.70 -0.49 0.80
H23 -0.83 -2.06 1.52 -0.16 -0.65 0.10
H24 1.69 -0.70 0.64 -0.17 -3.19 1.14
H25 1.23 -2.86 2.90 -0.11 -0.79 0.89
H26 2.47 -1.56 2.98 -0.48 -0.44 -0.60
H27 3.68 -2.81 0.96 -0.73 0.27 0.04
H28 2.81 -4.24 1.64 -0.09 1.55 -0.79
H29 1.82 -2.87 -0.80 -1.53 0.70 1.83
H30 0.78 -3.79 0.48 0.38 1.33 -0.58
H31 -2.47 2.27 1.04 -0.84 -0.28 1.18
H32 -3.44 2.68 -1.16 1.68 -0.07 0.63

CC(C)C1=C[C@H]1B(O)O

Energy above the relaxed shape: 6.49 eV

atom x y z Fx Fy Fz
C1 -2.57 -0.07 -0.34 3.96 4.93 -0.12
C2 -1.31 -0.45 0.53 -3.24 -4.89 -15.58
C3 -0.93 0.40 1.36 -4.09 9.69 10.36
C4 -0.23 -0.62 -0.61 4.99 1.75 -4.32
C5 0.53 -0.30 -1.88 -2.94 -2.54 8.66
C6 1.29 -0.95 -0.49 -1.31 3.03 -1.17
B7 2.38 0.04 0.05 -0.30 1.51 -1.10
O8 3.49 -0.45 0.69 1.52 4.01 0.38
O9 2.33 1.44 -0.29 1.07 -2.15 1.40
H10 -2.78 -0.51 -1.23 -0.41 -2.68 -2.19
H11 -2.36 0.99 -0.81 -0.05 -1.47 1.15
H12 -3.38 0.13 0.21 -3.22 0.17 2.26
H13 -1.48 -1.42 0.56 -0.53 -4.67 2.59
H14 -1.99 0.37 2.25 2.81 0.46 -1.88
H15 -0.87 1.48 1.20 -0.31 -0.25 -1.06
H16 -0.21 0.23 1.97 4.78 -1.66 3.59
H17 0.36 -0.36 -2.90 0.03 -0.10 -1.54
H18 1.64 -1.93 -0.33 -0.15 -1.93 -0.42
H19 4.06 0.44 0.86 -1.73 -3.40 -0.46
H20 1.46 1.66 -0.54 -0.86 0.20 -0.56

COC(=O)/C=C(\c1ccncc1)C1CC1

Energy above the relaxed shape: 0.83 eV

atom x y z Fx Fy Fz
C1 -3.28 -1.72 0.58 0.87 0.40 1.09
O2 -1.96 -1.04 0.79 -4.85 -1.70 -10.95
C3 -1.53 -0.90 1.88 3.03 0.97 7.76
O4 -2.12 -1.28 2.87 -0.26 -0.26 1.72
C5 -0.22 -0.23 1.95 0.46 0.22 0.37
C6 0.54 0.22 0.94 -0.05 -0.03 0.14
C7 0.18 0.12 -0.49 -0.01 -0.02 0.00
C8 -0.51 1.13 -1.14 -0.01 -0.01 0.00
C9 -0.81 0.99 -2.49 -0.01 0.02 -0.02
N10 -0.47 -0.07 -3.22 0.01 -0.02 0.00
C11 0.21 -1.04 -2.59 -0.01 0.03 -0.03
C12 0.56 -0.99 -1.25 -0.03 0.01 0.01
C13 1.84 0.87 1.26 0.04 0.03 -0.05
C14 2.35 2.05 0.46 0.01 0.04 0.05
C15 3.04 0.73 0.36 0.00 -0.02 0.04
H16 -4.03 -1.16 1.13 0.09 -0.03 -0.02
H17 -3.21 -2.73 0.99 0.04 0.08 0.00
H18 -3.54 -1.76 -0.48 0.61 0.32 -0.07
H19 0.12 -0.11 2.97 0.07 0.03 0.03
H20 -0.83 2.01 -0.60 0.00 0.00 0.00
H21 -1.35 1.77 -3.01 0.00 -0.01 0.00
H22 0.48 -1.90 -3.20 0.01 -0.01 -0.01
H23 1.09 -1.81 -0.80 0.00 0.00 0.00
H24 2.05 0.90 2.32 0.00 0.00 0.00
H25 1.76 2.37 -0.38 0.00 0.00 -0.02
H26 2.83 2.84 1.02 -0.01 -0.02 -0.02
H27 2.90 0.17 -0.56 0.00 -0.01 -0.01
H28 4.00 0.60 0.84 0.00 0.00 -0.01

C=C(C)CC(=O)C(=O)CCC(C)=O

Energy above the relaxed shape: 9.01 eV

atom x y z Fx Fy Fz
C1 0.51 2.96 3.14 -3.63 -6.23 4.82
C2 0.35 1.72 2.65 -0.33 -0.85 -1.52
C3 -0.05 0.44 3.46 -6.27 6.10 -3.63
C4 0.59 1.48 1.11 1.60 4.26 -0.57
C5 -0.61 1.20 0.19 11.63 1.03 -1.32
O6 -1.59 1.13 0.66 -15.02 -0.95 5.80
C7 -0.35 0.91 -1.20 1.87 -0.70 -2.65
O8 0.78 1.31 -1.50 -1.75 -0.97 -1.77
C9 -1.48 0.00 -2.08 18.97 -15.64 14.89
C10 -0.52 -1.17 -2.84 0.42 1.69 2.79
C11 0.35 -2.00 -1.70 -2.60 2.82 1.96
C12 0.89 -3.28 -2.15 -0.17 1.99 -5.03
O13 0.41 -1.60 -0.51 -0.04 -0.94 -3.34
H14 -0.05 3.24 4.06 1.03 -0.70 0.12
H15 0.68 3.75 2.67 2.00 6.20 -4.73
H16 0.66 -0.13 3.22 6.23 -5.27 -0.52
H17 -0.29 0.77 4.41 -0.30 -0.34 2.00
H18 -0.91 0.03 2.81 0.62 0.54 1.56
H19 1.04 2.66 0.68 -0.75 -3.84 1.08
H20 1.22 0.63 0.89 1.11 0.08 0.08
H21 -2.01 -0.45 -1.34 -1.75 -1.28 1.77
H22 -1.85 0.50 -2.55 -12.87 16.68 -16.49
H23 0.30 -0.76 -3.50 -1.23 -0.09 0.35
H24 -1.24 -1.78 -3.35 0.30 -0.63 -0.40
H25 1.38 -3.70 -1.38 2.46 -1.65 2.55
H26 1.61 -2.98 -3.17 -2.10 -1.49 2.85
H27 0.01 -3.91 -2.35 0.57 0.20 -0.67

C=C[C@H](CO)N/C=C/Br

Energy above the relaxed shape: 0.28 eV

atom x y z Fx Fy Fz
C1 -0.57 0.32 1.89 -0.84 0.89 -1.49
C2 -0.75 0.89 0.68 -0.01 0.47 1.15
C3 -0.32 0.32 -0.62 0.27 -0.11 -0.77
C4 -1.55 -0.11 -1.40 -1.20 -0.01 0.21
O5 -2.21 -1.23 -0.79 0.19 0.54 0.56
N6 0.53 -0.83 -0.56 3.31 3.55 -0.33
C7 1.86 -0.72 -0.10 -0.99 1.48 -0.02
C8 2.46 0.44 0.23 0.43 -1.42 -0.15
Br9 4.30 0.43 0.71 -0.29 0.02 -0.08
H10 -0.09 -0.62 1.95 0.47 -0.69 0.30
H11 -1.02 0.78 2.74 0.11 0.06 0.47
H12 -1.25 1.86 0.60 0.07 -0.31 0.13
H13 0.18 1.10 -1.23 -0.15 -0.30 0.33
H14 -1.29 -0.47 -2.37 0.32 0.02 -0.55
H15 -2.25 0.73 -1.50 0.24 -0.21 0.00
H16 -2.45 -0.96 0.11 0.07 -0.18 -0.42
H17 0.10 -1.64 -0.40 -1.96 -3.73 0.67
H18 2.40 -1.63 -0.04 0.32 -0.71 -0.01
H19 2.02 1.40 0.23 -0.35 0.64 0.00